Computed positions (Å) and forces (kcal/mol/Å, ±0.2), distorted molecules. Atoms in the order of the SMILES, hydrogens last

## Cc1cccc(Cl)c1

Energy above the relaxed shape: 90.3 kcal/mol

atom x y z Fx Fy Fz
C1 -0.761 1.287 -1.549 -101.5 -56.3 -99.5
C2 -0.094 0.391 -0.562 -232.6 -34.0 -24.7
C3 0.911 0.854 -0.001 203.9 -22.4 119.2
C4 1.453 -0.087 1.102 64.9 114.9 -55.4
C5 0.774 -1.169 1.495 124.5 -30.5 68.7
C6 -0.350 -1.526 0.929 -165.6 -11.6 -21.5
Cl7 -1.406 -2.893 1.540 30.5 20.3 -9.0
C8 -1.028 -0.602 0.162 193.7 29.3 -2.9
H9 -2.022 1.223 -1.512 77.3 -0.3 4.8
H10 -0.587 2.330 -1.468 16.0 17.3 0.7
H11 -0.619 0.898 -2.725 -0.2 27.8 68.8
H12 1.552 1.593 -0.513 -7.0 -4.9 21.1
H13 2.543 0.216 1.401 -54.0 -24.6 0.6
H14 1.330 -1.856 2.152 -13.6 7.0 -2.5
H15 -1.786 -0.741 -0.396 -136.3 -32.2 -68.3

## C[C@H](CCc1ccccc1)OC(=O)CCF

Energy above the relaxed shape: 10.4 kcal/mol

atom x y z Fx Fy Fz
C1 -0.310 -0.701 3.541 -0.8 0.0 0.1
C2 0.107 -0.887 2.099 0.6 0.2 0.2
C3 1.580 -0.603 1.869 -2.3 2.9 -4.1
C4 2.094 -0.981 0.478 -14.8 -2.9 -24.8
C5 1.537 -0.173 -0.745 100.4 81.6 152.3
C6 0.893 -0.694 -1.724 -58.4 -57.4 -85.8
C7 0.455 0.086 -2.791 -5.2 15.7 -14.6
C8 0.707 1.453 -2.805 -6.1 -13.9 -6.4
C9 1.406 2.030 -1.748 9.2 2.7 15.5
C10 1.845 1.246 -0.689 -20.0 -22.2 -28.0
O11 -0.652 0.058 1.310 0.0 0.2 -0.1
C12 -1.492 -0.423 0.384 0.5 0.1 0.9
O13 -1.706 -1.594 0.189 -0.2 -0.3 -0.2
C14 -2.125 0.701 -0.385 -0.2 0.5 -0.2
C15 -3.024 0.174 -1.476 0.1 0.4 0.0
F16 -3.549 1.252 -2.179 0.0 -0.2 0.2
H17 -0.103 0.318 3.865 0.1 0.2 0.1
H18 0.236 -1.388 4.185 0.1 -0.3 -0.1
H19 -1.376 -0.892 3.655 0.5 0.1 0.1
H20 -0.144 -1.889 1.753 -0.2 -0.1 -0.2
H21 2.142 -1.174 2.612 0.4 -0.1 -1.0
H22 1.766 0.454 2.074 -0.2 0.1 0.3
H23 3.186 -0.925 0.495 -1.9 3.1 -4.0
H24 1.841 -2.024 0.277 1.7 -3.0 3.6
H25 0.681 -1.756 -1.714 -1.5 -1.1 -2.4
H26 -0.083 -0.373 -3.609 -0.1 0.6 -0.3
H27 0.365 2.062 -3.629 -0.3 -0.1 -0.4
H28 1.612 3.092 -1.751 -0.2 0.6 -0.6
H29 2.394 1.706 0.124 -1.1 -6.7 0.8
H30 -2.686 1.331 0.307 0.2 -0.2 -0.2
H31 -1.329 1.315 -0.808 -0.2 -0.2 0.0
H32 -3.853 -0.401 -1.073 -0.2 -0.1 0.0
H33 -2.467 -0.445 -2.176 0.1 -0.2 -0.4

## C=CC/C(O)=C/C(=O)OC

Energy above the relaxed shape: 23.7 kcal/mol

atom x y z Fx Fy Fz
C1 -1.324 -1.333 3.050 1.6 9.7 3.0
C2 -1.569 -0.384 2.149 11.2 85.6 23.5
C3 -2.043 -0.658 0.758 0.3 8.6 0.6
C4 -1.106 -0.213 -0.323 1.6 0.6 -0.1
O5 -1.678 -0.228 -1.526 -0.3 -0.1 -0.6
C6 0.182 0.150 -0.116 -0.7 -0.7 0.1
C7 1.011 0.538 -1.236 0.8 0.2 0.5
O8 0.635 0.580 -2.402 -0.4 -0.1 -0.6
O9 2.262 0.854 -0.882 -0.7 -0.3 -0.2
C10 3.114 1.229 -1.969 0.7 0.4 0.1
H11 -1.446 -2.380 2.806 -0.6 0.3 -1.7
H12 -0.996 -1.091 4.050 -0.1 -0.4 0.1
H13 -1.391 0.971 2.499 -13.6 -103.0 -26.8
H14 -2.224 -1.727 0.623 0.5 -0.6 1.6
H15 -2.996 -0.157 0.573 0.2 -0.2 0.1
H16 -0.988 0.057 -2.168 -0.2 0.0 0.3
H17 0.605 0.132 0.873 -0.1 0.2 0.4
H18 4.086 1.411 -1.523 -0.4 0.0 -0.1
H19 2.740 2.128 -2.452 -0.2 0.0 0.0
H20 3.171 0.428 -2.700 0.1 -0.1 -0.1

## C(=C(\Oc1ccccc1)C1CC1)/C1CC1

Energy above the relaxed shape: 145.6 kcal/mol

atom x y z Fx Fy Fz
C1 0.477 1.680 0.139 99.4 23.1 18.3
C2 0.170 0.505 -0.379 45.8 -11.6 -12.0
O3 1.232 -0.372 -0.771 -35.3 9.9 22.5
C4 1.075 -1.639 -0.261 -43.0 41.3 104.7
C5 0.515 -1.897 1.170 12.3 242.9 -169.1
C6 0.567 -3.006 1.648 19.4 -328.4 79.5
C7 1.101 -4.206 0.958 39.2 94.1 -122.2
C8 1.648 -3.974 -0.414 -85.5 70.3 146.5
C9 1.565 -2.653 -0.919 30.0 -66.6 -21.4
C10 -1.176 0.093 -0.640 -12.2 -110.7 140.3
C11 -1.674 -0.542 -1.926 185.3 30.8 -51.9
C12 -2.002 0.699 -1.490 -146.3 254.0 -143.6
C13 -0.382 2.793 0.418 -43.6 49.2 74.4
C14 -0.054 3.532 1.764 121.3 16.3 -97.3
C15 0.150 4.287 0.208 -60.3 -74.8 48.6
H16 1.633 1.955 0.457 -65.1 -25.5 -27.2
H17 0.017 -1.105 1.666 -3.1 20.5 7.0
H18 0.150 -3.458 2.543 -6.9 33.1 13.5
H19 1.082 -5.177 1.290 -2.5 -41.9 29.9
H20 2.204 -4.586 -0.954 44.1 -76.6 -48.0
H21 2.036 -2.509 -1.846 8.8 11.4 -27.5
H22 -1.825 -0.292 0.263 42.4 9.0 -29.9
H23 -0.868 -0.663 -2.675 -8.7 11.2 9.6
H24 -2.192 -1.315 -1.982 -115.8 -144.4 10.2
H25 -1.589 1.626 -2.112 -10.4 -46.2 28.0
H26 -3.108 0.981 -1.474 33.3 -14.1 29.1
H27 -1.482 2.582 0.574 25.8 8.9 -31.8
H28 1.019 3.505 2.171 -41.2 -13.0 -12.0
H29 -0.683 4.056 2.373 -48.1 19.8 26.2
H30 -0.676 4.960 -0.061 20.7 -2.5 0.1
H31 1.118 4.271 -0.266 0.1 10.4 5.4

## O=C(O)/C=C/C=C\C=C\CO

Energy above the relaxed shape: 12.0 kcal/mol

atom x y z Fx Fy Fz
O1 4.941 1.622 -0.360 201.6 71.7 -50.8
C2 3.930 1.258 -0.084 -249.0 -87.3 57.0
O3 3.545 0.797 1.189 23.7 11.5 -15.9
C4 2.710 1.156 -0.993 22.7 5.7 3.5
C5 1.487 0.717 -0.647 7.1 1.1 3.8
C6 0.387 0.657 -1.583 0.1 0.1 -0.8
C7 -0.859 0.220 -1.299 -0.2 -0.1 -0.1
C8 -1.327 -0.269 -0.018 0.2 0.1 -0.3
C9 -2.589 -0.676 0.186 -0.3 0.0 -0.5
C10 -3.090 -1.189 1.495 -0.2 0.5 0.5
O11 -3.610 -2.508 1.384 -0.4 -0.1 0.2
H12 4.360 0.896 1.697 -2.8 -2.9 7.2
H13 2.933 1.489 -1.996 -3.3 0.1 -3.7
H14 1.328 0.398 0.374 0.1 0.0 -0.2
H15 0.596 0.994 -2.591 -0.2 -0.1 0.0
H16 -1.593 0.228 -2.096 0.0 0.1 0.0
H17 -0.632 -0.301 0.812 0.3 0.0 0.4
H18 -3.300 -0.662 -0.634 0.0 0.0 0.2
H19 -2.296 -1.139 2.245 0.0 0.1 0.0
H20 -3.924 -0.584 1.849 0.3 -0.3 -0.1
H21 -2.911 -3.068 1.042 0.3 -0.3 -0.2

## C[C@H](C[S@@](C)=O)OC(=O)C[Si](C)(C)C

Energy above the relaxed shape: 253.1 kcal/mol

atom x y z Fx Fy Fz
C1 2.074 2.896 0.115 -76.2 64.7 44.6
C2 1.755 1.357 0.173 -75.0 170.0 -85.7
C3 2.687 0.996 -0.739 109.9 -178.1 -67.8
S4 2.281 -1.089 -0.767 -4.3 65.8 -177.6
C5 3.833 -1.580 -1.684 -88.8 -7.9 -69.3
O6 2.374 -1.557 0.531 18.6 -51.3 153.8
O7 0.465 1.189 -0.424 -82.7 1.0 8.0
C8 -0.740 1.450 0.358 219.3 58.6 200.3
O9 -0.567 1.844 1.647 -20.8 -41.1 -153.5
C10 -1.918 1.146 -0.167 -50.4 -100.6 -114.8
Si11 -2.400 -0.659 0.317 -16.4 -55.8 84.6
C12 -1.349 -2.133 0.050 224.5 290.3 -146.9
C13 -2.742 -0.670 2.368 -30.4 183.8 -105.4
C14 -3.942 -1.381 -0.470 -46.3 117.1 -28.5
H15 1.215 3.365 0.801 41.6 -13.5 -30.2
H16 1.891 3.446 -0.942 20.5 -41.4 53.9
H17 3.016 3.142 0.654 -10.7 -2.7 -20.3
H18 1.703 0.991 1.060 10.7 -53.0 133.0
H19 2.562 1.068 -1.803 -5.1 24.4 -3.4
H20 3.754 0.864 -0.415 -25.6 19.0 -5.0
H21 4.522 -1.244 -1.070 88.1 38.4 60.6
H22 3.865 -2.670 -1.683 -3.1 3.5 -11.2
H23 3.857 -1.054 -2.713 -1.1 -26.1 38.0
H24 -2.684 1.585 0.335 -54.5 42.5 14.8
H25 -1.852 1.017 -1.281 -15.4 20.6 18.6
H26 -0.633 -2.127 -1.020 -59.3 -9.0 62.7
H27 0.076 -1.834 0.741 -81.5 -13.4 -28.0
H28 -1.487 -2.936 0.405 -54.0 -255.3 105.6
H29 -3.641 0.270 2.498 58.5 -72.4 2.1
H30 -2.995 -1.584 2.557 -52.4 -121.0 31.2
H31 -1.868 -0.425 2.883 28.0 17.8 17.4
H32 -4.514 -2.215 -0.082 11.0 -3.7 3.3
H33 -4.707 -0.336 -0.210 35.0 -67.0 -25.3
H34 -3.810 -1.388 -1.616 -11.8 -4.2 40.1